## Proton affinities, computed (isolated molecules, 298.15 K, from a machine-learned potential, ±0.02 eV)

### CC#CC1COOO1

| ion formed | atom | proton affinity (eV) |
| --- | --- | --- |
| CC#CC1CO[OH+]O1 | O | 7.310 |

### COc1ccc(-c2ccc(CC#N)[nH]2)cc1

| ion formed | atom | proton affinity (eV) |
| --- | --- | --- |
| COc1ccc(-c2ccc(CC#[NH+])[nH]2)cc1 | N | 8.376 |
| C[OH+]c1ccc(-c2ccc(CC#N)[nH]2)cc1 | O | 8.207 |

### C#CC1CCCC(N(C)C)O1

| ion formed | atom | proton affinity (eV) |
| --- | --- | --- |
| C#CC1CCCC([NH+](C)C)O1 | N | 10.019 |

### CC(C)C(O)C=CC(=O)CN

| ion formed | atom | proton affinity (eV) |
| --- | --- | --- |
| CC(C)C(O)C=CC(=O)C[NH3+] | N | 9.730 |
| CC(C)C(O)C=CC(=[OH+])CN | O | 9.373 |